Binding of pairs of molecules, calculated (gas phase, best geometry found, against the relaxed molecules far apart, ±0.004 eV):

| pair | energy gained on contact (eV) | closest contact |
| --- | --- | --- |
| C=C/C=C/CO with C1CO1 | 0.314 | H···O 1.92 Å |
| C/C(CN)=N/O with F | 0.479 | N···H 1.69 Å |
| C=CCCO[SiH3] with CC(=O)O | 0.387 | O···H 1.76 Å |
| CO/C=C/CN with C#C | 0.202 | N···H 2.25 Å |